**Calculated enthalpies of isomers (gas phase, 298.15 K, ±1 kJ/mol)**

C12H20O

| isomer | relative enthalpy (kJ/mol) |
| --- | --- |
| C=C[C@H]1CCC(=O)[C@H](C(C)(C)C)C1 | 4.8 |
| C=C[C@H]1CCC(=O)[C@@H](C(C)(C)C)C1 | 0.0 |

C7H10FN5O3

| isomer | relative enthalpy (kJ/mol) |
| --- | --- |
| C=C[C@H](NC(=O)[C@@](O)(F)NO)c1ncn[nH]1 | 7.7 |
| C=C[C@H](NC(=O)[C@](O)(F)NO)c1ncn[nH]1 | 0.0 |

C9H8N2O2

| isomer | relative enthalpy (kJ/mol) |
| --- | --- |
| N#CCCC(=O)/N=C/c1ccco1 | 3.6 |
| N#CCCC(=O)/N=C\c1ccco1 | 0.0 |